## Isomers of C7H13NO, computed (gas phase, 298.15 K, machine-learned potential, ±0.8 kJ/mol)

isomer: ΔH relative to the lowest isomer listed (kJ/mol)
- C1NC[C@H]2CC[C@H]2CO1: 0
- C1NC[C@H]2CC[C@@H]2CO1: 10